## Electron affinities of radicals, calculated (gas phase, 298.15 K, from a machine-learned potential, ±1.9 kJ/mol)

{"radical": "C[C](O)C#N", "anion": "C[C-](O)C#N", "electron_affinity_kj_per_mol": 92}
{"radical": "NC(=O)[C]1CCCC1", "anion": "NC(=O)[C-]1CCCC1", "electron_affinity_kj_per_mol": 118}
{"radical": "CSc1cnccc1[NH]", "anion": "CSc1cnccc1[NH-]", "electron_affinity_kj_per_mol": 239}
{"radical": "[CH2]S(=O)(=O)C(C)=S", "anion": "[CH2-]S(=O)(=O)C(C)=S", "electron_affinity_kj_per_mol": 263}
{"radical": "CC([O])C#N", "anion": "CC([O-])C#N", "electron_affinity_kj_per_mol": 272}
{"radical": "[NH]C(=O)C1CCCC1", "anion": "[NH-]C(=O)C1CCCC1", "electron_affinity_kj_per_mol": 274}